## Reaction thermochemistry (computed, gas phase, 298.15 K, ±1.8 to 4 kJ/mol)

| reaction | ΔH (kJ/mol) |
| --- | --- |
| FC(F)(F)c1ccc(CCCCl)cc1 + O[N+](=O)[O-] (nitric acid) → O=[N+]([O-])c1cc(CCCCl)ccc1C(F)(F)F + O (water) | -93.5 |
| FC(F)(F)c1ccc(CCCCl)cc1 + ClCl (chlorine) → FC(F)(F)c1ccc(CCCCl)c(Cl)c1 + Cl (hydrogen chloride) | -122.3 |
| FC(F)(F)c1ccc(CCCCl)cc1 + O (water) → OCCCc1ccc(C(F)(F)F)cc1 + Cl (hydrogen chloride) | 27.2 |
| FC(F)(F)c1ccc(CCCCl)cc1 + C (methane) → CCCl (chloroethane) + CCc1ccc(C(F)(F)F)cc1 | 15.1 |
| FC(F)(F)c1ccc(CCS)cc1 + ClCl (chlorine) → FC(F)(F)c1ccc(CCS)c(Cl)c1 + Cl (hydrogen chloride) | -121.6 |
| FC(F)(F)c1ccc(CCS)cc1 + ClCl (chlorine) → FC(F)(F)c1ccc(CCS)cc1Cl + Cl (hydrogen chloride) | -109.5 |
| FC(F)(F)c1ccc(CCS)cc1 + ClCl (chlorine) → FC(F)(F)c1ccc(C(Cl)CS)cc1 + Cl (hydrogen chloride) | -122.6 |
| FC(F)(F)c1ccc(CCS)cc1 + C (methane) → CCS + Cc1ccc(C(F)(F)F)cc1 | 13.1 |
| FC(F)CCC1CO1 + ClCl (chlorine) → FC(F)CCC1OC1Cl + Cl (hydrogen chloride) | -127.4 |
| FC(F)CCC1CO1 + ClCl (chlorine) → FC(F)(Cl)CCC1CO1 + Cl (hydrogen chloride) | -126.8 |
| FC(F)CCC1CO1 + O (water) → OCC(O)CCC(F)F | -93.7 |
| FC(F)CCC1CO1 + C (methane) → CCCC1CO1 + FCF | 40.1 |
| FC(F)CCCl + C (methane) → CCC(F)F + CCl (chloromethane) | 14.6 |
| FC(F)CCCl + O (water) → OCCC(F)F + Cl (hydrogen chloride) | 22.2 |
| FC(F)CCCl + ClCl (chlorine) → FC(F)CC(Cl)Cl + Cl (hydrogen chloride) | -108.7 |
| FC(F)CCCl → C=CC(F)F + Cl (hydrogen chloride) | 69.8 |